**Bond dissociation enthalpies of C=CC1CCCC1C=C, calculated (isolated molecules, 298.15 K, from a machine-learned potential, ±0.5 kcal/mol)**

{"bond": "C-H", "radicals_formed": "[CH]=CC1CCCC1C=C + [H]", "bond_dissociation_enthalpy_kcal_per_mol": 111.2}
{"bond": "C-H", "radicals_formed": "C=[C]C1CCCC1C=C + [H]", "bond_dissociation_enthalpy_kcal_per_mol": 108.0}
{"bond": "C-C", "radicals_formed": "[CH]=C + C=CC1[CH]CCC1", "bond_dissociation_enthalpy_kcal_per_mol": 97.8}
{"bond": "C-H", "radicals_formed": "C=CC1[CH]CCC1C=C + [H]", "bond_dissociation_enthalpy_kcal_per_mol": 97.0}
{"bond": "C-H", "radicals_formed": "C=CC1C[CH]CC1C=C + [H]", "bond_dissociation_enthalpy_kcal_per_mol": 96.3}
{"bond": "C-H", "radicals_formed": "C=C[C]1CCCC1C=C + [H]", "bond_dissociation_enthalpy_kcal_per_mol": 82.4}